# Geometry, computed (gas phase, Å, at the energy minimum)

## COCC[C@H](OC(C)=O)N(C)C, C8H17NO3

Rotational constants (GHz): 1.033, 0.686, 0.512

29
COCC[C@H](OC(C)=O)N(C)C
C 1.157 2.491 2.647
O 0.212 2.079 1.688
C 0.762 2.049 0.391
C -0.279 1.493 -0.555
C -0.647 0.066 -0.203
O 0.552 -0.736 -0.512
C 0.970 -1.616 0.416
C 2.181 -2.360 -0.069
O 0.446 -1.783 1.488
N -1.793 -0.420 -0.893
C -2.222 -1.723 -0.411
C -1.693 -0.409 -2.343
H 1.512 3.505 2.442
H 0.666 2.472 3.615
H 2.017 1.815 2.667
H 1.663 1.423 0.379
H 1.055 3.059 0.082
H 0.107 1.542 -1.573
H -1.182 2.101 -0.497
H -0.820 -0.029 0.865
H 2.522 -3.037 0.706
H 2.968 -1.657 -0.330
H 1.927 -2.919 -0.968
H -2.272 -1.715 0.675
H -1.543 -2.531 -0.718
H -3.211 -1.941 -0.811
H -1.511 0.599 -2.706
H -2.642 -0.746 -2.755
H -0.901 -1.069 -2.716

## COCC[C@H](OC(C)=O)c1cccs1, C10H14O3S

Rotational constants (GHz): 0.658, 0.501, 0.329

28
COCC[C@H](OC(C)=O)c1cccs1
C 0.430 2.815 2.256
O -0.229 2.075 1.256
C -0.687 0.834 1.750
C -1.304 0.064 0.604
C -0.325 -0.132 -0.548
O -0.940 -0.985 -1.541
C -1.750 -0.371 -2.426
C -2.319 -1.361 -3.397
O -1.969 0.813 -2.425
C 0.953 -0.778 -0.135
C 2.183 -0.186 -0.061
C 3.183 -1.050 0.466
C 2.686 -2.281 0.783
S 1.012 -2.398 0.445
H 0.740 3.757 1.813
H 1.311 2.280 2.624
H -0.235 3.018 3.101
H 0.152 0.274 2.180
H -1.427 0.993 2.542
H -2.175 0.598 0.226
H -1.625 -0.915 0.965
H -0.101 0.830 -1.002
H -2.847 -2.144 -2.857
H -2.993 -0.852 -4.077
H -1.510 -1.832 -3.953
H 2.353 0.836 -0.365
H 4.217 -0.773 0.596
H 3.217 -3.131 1.178

## COc1ccc([C@H](CC(F)(F)F)OC(C)=O)cc1, C12H13F3O3

Rotational constants (GHz): 0.664, 0.213, 0.183

31
COc1ccc([C@H](CC(F)(F)F)OC(C)=O)cc1
C 5.106 -0.300 0.195
O 4.074 -1.175 -0.219
C 2.797 -0.755 -0.028
C 1.801 -1.634 -0.462
C 0.469 -1.301 -0.307
C 0.099 -0.086 0.281
C -1.350 0.264 0.475
C -2.053 -0.729 1.386
C -3.410 -0.278 1.860
F -3.345 0.910 2.479
F -3.912 -1.153 2.742
F -4.302 -0.159 0.874
O -2.050 0.224 -0.785
C -1.955 1.342 -1.537
C -2.650 1.158 -2.851
O -1.373 2.334 -1.183
C 1.096 0.784 0.693
C 2.445 0.461 0.550
H 5.058 -0.115 1.270
H 6.036 -0.801 -0.045
H 5.055 0.650 -0.340
H 2.098 -2.568 -0.918
H -0.293 -1.985 -0.657
H -1.425 1.271 0.880
H -2.173 -1.689 0.886
H -1.447 -0.881 2.277
H -2.810 2.126 -3.312
H -2.017 0.551 -3.496
H -3.592 0.634 -2.713
H 0.824 1.739 1.122
H 3.196 1.161 0.881